## Reaction energies, computed (gas phase, 298.15 K, ±2 kJ/mol)

| reaction | type | ΔH (kJ/mol) | ΔG (kJ/mol) |
| --- | --- | --- | --- |
| C#CCOCC(=O)OC + C (methane) → C#C (acetylene) + CCOCC(=O)OC | exchange of groups with methane | 10.8 | 9.7 |
| C#CCOCC(=O)OC + C (methane) → C#CCOC (methoxymethylacetylene) + COC(C)=O (methyl acetate) | exchange of groups with methane | 4.3 | -8.0 |
| C#CCOCC(C)C + C (methane) → C#CCOCC + CCC (propane) | exchange of groups with methane | 18.5 | 10.5 |
| C#CCOCC(C)C + [H][H] (hydrogen) → C=CCOCC(C)C | hydrogenation of the C#C bond to C=C | -176.2 | -139.1 |
| C#CCOCC(F)(F)F + ClCl (chlorine) → C#CCOC(Cl)C(F)(F)F + Cl (hydrogen chloride) | chlorination of a saturated carbon | -121.5 | -118.4 |
| C#CCOCC(F)(F)F + C (methane) → C#C (acetylene) + CCOCC(F)(F)F | exchange of groups with methane | 13.2 | 10.8 |
| C#CCOCC(N)=O + C (methane) → C#C (acetylene) + CCOCC(N)=O | exchange of groups with methane | 12.7 | 11.8 |
| C#CCOCC(N)=O + ClCl (chlorine) → C#CC(Cl)OCC(N)=O + Cl (hydrogen chloride) | chlorination of a saturated carbon | -121.0 | -118.0 |
| C#CCOCC=C + [H][H] (hydrogen) → C=CCOCC=C | hydrogenation of the C#C bond to C=C | -174.8 | -136.6 |
| C#CCOCC=C + Br (hydrogen bromide) → C#CCOCCCBr | addition of hydrogen bromide to the C=C bond | -78.1 | -32.5 |
| C#CCOCCC + ClCl (chlorine) → C#CCOCCCCl + Cl (hydrogen chloride) | chlorination of a saturated carbon | -123.2 | -120.0 |
| C#CCOCCC + ClCl (chlorine) → C#CCOC(Cl)CC + Cl (hydrogen chloride) | chlorination of a saturated carbon | -146.6 | -143.3 |